Computed conformers (gas phase, atoms numbered as in the SMILES, hydrogens last, machine-learned potential, ±0.1 kcal/mol):

**CN1CCO[C@H](N)C1**

conformer	shape	ΔE (kcal/mol)
1	O5-C6-N7-H17 -58°; C1 on N2 equatorial; N7 on C6 equatorial	0.00
2	O5-C6-N7-H17 59°; C1 on N2 axial; N7 on C6 equatorial	3.83
3	O5-C6-N7-H17 56°; C1 on N2 equatorial; N7 on C6 equatorial	3.93
4	O5-C6-N7-H17 167°; C1 on N2 equatorial; N7 on C6 equatorial	4.03

**CN1CCO[C@H](O)C1**

conformer	shape	ΔE (kcal/mol)
1	O5-C6-O7-H17 -89°; C1 on N2 equatorial; O7 on C6 axial; hydrogen bond O7-H···N2 2.27 Å	0.00
2	O5-C6-O7-H17 55°; C1 on N2 equatorial; O7 on C6 equatorial	1.44
3	O5-C6-O7-H17 -53°; C1 on N2 equatorial; O7 on C6 equatorial	1.72
4	O5-C6-O7-H17 57°; C1 on N2 axial; O7 on C6 axial	4.18
5	O5-C6-O7-H17 54°; C1 on N2 axial; O7 on C6 equatorial	5.36

**CN1CCOCC1**

conformer	shape	ΔE (kcal/mol)
1	C1 on N2 equatorial	0.00
2	C1 on N2 axial	4.07

**COC(=O)[C@H]1CN(CN)CCO1**

conformer	shape	ΔE (kcal/mol)
1	C1-O2-C3-O4 1°; O2-C3-C5-C6 55°; C6-N7-C8-N9 70°; N7-C8-N9-H21 48°; C3 on C5 axial; C8 on N7 equatorial	0.00
2	C1-O2-C3-O4 -1°; O2-C3-C5-C6 -136°; C6-N7-C8-N9 170°; N7-C8-N9-H21 71°; C3 on C5 axial; C8 on N7 equatorial	0.54
3	C1-O2-C3-O4 -1°; O2-C3-C5-C6 -138°; C6-N7-C8-N9 65°; N7-C8-N9-H21 -173°; C3 on C5 axial; C8 on N7 equatorial	1.25
4	C1-O2-C3-O4 1°; O2-C3-C5-C6 69°; C6-N7-C8-N9 -67°; N7-C8-N9-H21 170°; C3 on C5 equatorial; C8 on N7 equatorial	1.50
5	C1-O2-C3-O4 2°; O2-C3-C5-C6 -88°; C6-N7-C8-N9 -67°; N7-C8-N9-H21 170°; C3 on C5 equatorial; C8 on N7 equatorial	1.70